**Deprotonation enthalpies (computed, gas phase, 298.15 K, from a machine-learned potential, ±0.5 kcal/mol)**

**CC(C=O)CC#N**

ion formed: atom, deprotonation enthalpy (kcal/mol)
C[C-](C=O)CC#N: C, 351.1
CC(C=O)[CH-]C#N: C, 361.8

**CC(C=O)CC(N)=O**

C[C-](C=O)CC(N)=O: C, 347.5
CC(C=O)CC([NH-])=O: N, 352.9
CC(C=O)[CH-]C(N)=O: C, 363.5

**CC(C=O)CCC#N**

C[C-](C=O)CCC#N: C, 353.0
CC(C=O)C[CH-]C#N: C, 367.6